# Computed geometry (isolated molecules, Å, at the energy minimum)

## COC[C@H](O)[Si](C)(C)C, C6H16O2Si

Rotational constants (GHz): 2.165, 0.715, 0.660

25
C6H16O2Si
C -0.245 2.417 -2.940
C 0.261 -2.360 -0.040
O 1.924 0.545 -0.121
H 0.378 1.545 0.836
Si -0.001 -0.890 1.079
C -1.807 -0.731 1.539
H -0.378 -2.314 -0.923
H 0.821 -1.938 3.166
H -1.302 1.092 -0.897
C -0.232 0.963 -1.103
H -2.127 -1.584 2.139
C 0.530 0.685 0.169
H 2.112 -1.067 2.328
H 2.157 1.288 -0.687
O 0.301 2.147 -1.670
C 1.058 -1.033 2.604
H 0.211 3.334 -3.302
H -0.109 0.133 -1.810
H 0.911 -0.179 3.266
H -1.329 2.553 -2.881
H -2.445 -0.692 0.655
H -1.989 0.171 2.125
H 1.297 -2.398 -0.375
H 0.037 -3.291 0.483
H -0.032 1.605 -3.641

## COCC[C@H](O)B(O)O, C4H11BO4

Rotational constants (GHz): 3.801, 0.752, 0.655

20
C4H11BO4
B -1.285 -0.963 2.071
H 1.306 -0.515 1.338
O -2.483 -0.471 2.470
H 0.542 1.063 1.153
H -0.609 -1.526 0.053
C -0.719 -0.600 0.637
C 0.648 0.076 0.698
O -1.705 0.238 0.020
H -2.839 0.077 1.760
H 1.117 0.125 -3.274
H -1.288 0.644 -0.749
H 1.453 -0.779 -1.106
C 1.307 0.212 -0.657
C 1.014 1.106 -2.803
H -0.995 -1.912 3.732
H 2.288 0.692 -0.572
H 0.331 1.716 -3.387
H 1.994 1.588 -2.773
O 0.474 0.989 -1.505
O -0.552 -1.762 2.894

## COCC[C@H](O)c1ccc(N)cc1, C10H15NO2

Rotational constants (GHz): 1.325, 0.483, 0.429

28
C10H15NO2
H 2.639 -1.156 -0.210
H 0.313 -2.608 0.191
H -0.689 -1.214 -2.904
H 1.438 -2.205 -2.103
H 1.481 3.437 0.363
H -2.855 -2.893 -0.562
H -0.395 -0.925 1.702
C 1.032 0.065 0.455
C -2.443 -2.049 -1.108
C 1.552 1.309 0.100
H 0.131 4.397 2.120
C -0.412 -1.147 -1.847
H 1.550 -0.451 -2.242
C 1.547 -1.191 -0.216
H -2.847 -2.046 -2.124
O 1.200 -2.369 0.485
N -0.514 3.625 2.109
O -1.041 -2.198 -1.126
C 1.088 -1.264 -1.678
H -2.728 -1.118 -0.611
H -0.764 -0.184 -1.461
C 1.060 2.483 0.654
C 0.026 2.442 1.591
C 0.006 0.030 1.394
H -1.293 1.150 2.683
H -0.949 3.511 3.010
C -0.494 1.200 1.954
H 2.361 1.367 -0.618

## COCC[C@H](O)c1ccccc1, C10H14O2

Rotational constants (GHz): 1.445, 0.647, 0.576

26
C10H14O2
C 1.597 0.465 0.511
H -1.667 1.556 -3.645
C 0.685 0.814 -0.649
H 1.993 -1.584 -0.042
H 2.189 -1.233 1.675
C -1.766 -1.235 2.316
H -0.753 1.864 0.533
C -1.348 1.777 -1.533
H -1.872 -2.306 2.510
H -2.353 -0.975 1.431
H 1.950 -0.135 -2.103
C 0.169 -1.580 1.040
H -2.136 -0.679 3.172
O 1.317 1.214 1.675
C 0.179 0.657 -3.012
H 0.456 0.331 -4.005
H 0.602 0.754 2.130
H -2.265 2.325 -1.371
C 1.020 0.395 -1.938
C -1.013 1.347 -2.811
H -0.454 -1.430 0.151
C -0.502 1.513 -0.458
H 2.618 0.730 0.227
H 0.200 -2.653 1.257
C 1.563 -1.042 0.802
O -0.410 -0.890 2.139